**Computed deprotonation enthalpies (gas phase, 298.15 K, machine-learned potential, ±0.02 eV)**

**CCCNC(=O)NCC(C)=O**

ion formed: atom, deprotonation enthalpy (eV)
- CCCNC(=O)N[CH-]C(C)=O: C, 15.093
- CCCNC(=O)[N-]CC(C)=O: N, 15.243
- CCC[N-]C(=O)NCC(C)=O: N, 15.328
- [CH2-]C(=O)CNC(=O)NCCC: C, 15.475

**CC(=O)OC(C)(C)C**

- [CH2-]C(=O)OC(C)(C)C: C, 16.160

**COC(=O)CN=CCC(C)C**

- COC(=O)[CH-]N=CCC(C)C: C, 15.553